**Bond dissociation enthalpies, calculated (isolated molecules, 298.15 K, ±0.5 kcal/mol)**

CC(=O)NCNC(=O)NCCO:

| bond | radicals formed | bond dissociation enthalpy (kcal/mol) |
| --- | --- | --- |
| N-H | CC(=O)[N]CNC(=O)NCCO + [H] | 109.3 |
| O-H | CC(=O)NCNC(=O)NCC[O] + [H] | 105.8 |
| N-H | CC(=O)NC[N]C(=O)NCCO + [H] | 104.3 |
| N-H | CC(=O)NCNC(=O)[N]CCO + [H] | 103.3 |
| C-N | C[C]=O + [NH]CNC(=O)NCCO | 100.1 |
| C-N | CC(=O)NC[NH] + O=[C]NCCO | 98.7 |
| C-H | [CH2]C(=O)NCNC(=O)NCCO + [H] | 98.3 |
| C-O | [CH2]CNC(=O)NCNC(C)=O + [OH] | 96.7 |
| C-N | CC(=O)NCN[C]=O + [NH]CCO | 96.5 |
| C-N | CC([NH])=O + [CH2]NC(=O)NCCO | 94.9 |
| C-H | CC(=O)N[CH]NC(=O)NCCO + [H] | 94.9 |
| C-N | CC(=O)NCNC([NH])=O + [CH2]CO | 94.6 |
| C-H | CC(=O)NCNC(=O)N[CH]CO + [H] | 94.5 |
| C-H | CC(=O)NCNC(=O)NC[CH]O + [H] | 92.9 |
| C-N | [CH2]NC(C)=O + [NH]C(=O)NCCO | 90.7 |
| C-C | [CH3] + O=[C]NCNC(=O)NCCO | 90.0 |
| C-C | [CH2]NC(=O)NCNC(C)=O + [CH2]O | 82.9 |

C#CC1CN([N+](=O)[O-])CCO1:

| bond | radicals formed | bond dissociation enthalpy (kcal/mol) |
| --- | --- | --- |
| C-H | [C]#CC1CN([N+](=O)[O-])CCO1 + [H] | 133.6 |
| C-C | [C]#C + O=[N+]([O-])N1C[CH]OCC1 | 120.0 |
| C-H | C#CC1CN([N+](=O)[O-])C[CH]O1 + [H] | 97.8 |
| C-H | C#CC1[CH]N([N+](=O)[O-])CCO1 + [H] | 94.9 |
| C-H | C#CC1CN([N+](=O)[O-])[CH]CO1 + [H] | 94.5 |
| C-H | C#C[C]1CN([N+](=O)[O-])CCO1 + [H] | 87.1 |
| N-N | C#CC1C[N]CCO1 + O=[N+][O-] | 47.1 |